Reaction energies (computed, gas phase, 298.15 K, ±3 kJ/mol)

{"reaction": "NC(=O)CC(=O)c1cccc(O)c1 + hydrogen, [H][H] → NC(=O)CC(O)c1cccc(O)c1", "type": "hydrogenation of the C=O bond", "heat_of_reaction_kj_per_mol": -62.9, "gibbs_energy_of_reaction_kj_per_mol": -26.5}
{"reaction": "NC(=O)CC(=O)c1cccc(O)c1 + nitric acid, O[N+](=O)[O-] → NC(=O)CC(=O)c1ccc([N+](=O)[O-])c(O)c1 + water, O", "type": "nitration of the aromatic ring with nitric acid", "heat_of_reaction_kj_per_mol": -131.2, "gibbs_energy_of_reaction_kj_per_mol": -123.1}
{"reaction": "NC(=O)CC(=O)c1cccc(O)c1 + methane, C → Cc1cccc(O)c1 + NC(=O)CC=O", "type": "exchange of groups with methane", "heat_of_reaction_kj_per_mol": 45.9, "gibbs_energy_of_reaction_kj_per_mol": 31.5}
{"reaction": "NC(=O)CC(=O)c1cccc(O)c1 + chlorine, ClCl → NC(=O)CC(=O)c1cc(O)ccc1Cl + hydrogen chloride, Cl", "type": "chlorination of the aromatic ring", "heat_of_reaction_kj_per_mol": -103.2, "gibbs_energy_of_reaction_kj_per_mol": -100.0}
{"reaction": "NC(=O)CC(=O)c1cccc(O)c1 + methane, C → CC(=O)c1cccc(O)c1 + acetamide, CC(N)=O", "type": "exchange of groups with methane", "heat_of_reaction_kj_per_mol": 10.8, "gibbs_energy_of_reaction_kj_per_mol": -5.5}
{"reaction": "NC(=O)CC(=O)c1cccc(O)c1 + hydrogen cyanide, C#N → N#CC(O)(CC(N)=O)c1cccc(O)c1", "type": "addition of hydrogen cyanide to the carbonyl group", "heat_of_reaction_kj_per_mol": -42.3, "gibbs_energy_of_reaction_kj_per_mol": 6.3}
{"reaction": "NC(=O)CC(=O)c1cccc(O)c1 + nitric acid, O[N+](=O)[O-] → NC(=O)CC(=O)c1cc(O)ccc1[N+](=O)[O-] + water, O", "type": "nitration of the aromatic ring with nitric acid", "heat_of_reaction_kj_per_mol": -103.1, "gibbs_energy_of_reaction_kj_per_mol": -95.4}
{"reaction": "NC(=O)CC(=O)c1cccc(O)c1 + methanol, CO → COC(O)(CC(N)=O)c1cccc(O)c1", "type": "addition of methanol to the carbonyl group", "heat_of_reaction_kj_per_mol": -46.0, "gibbs_energy_of_reaction_kj_per_mol": 10.0}
{"reaction": "NC(=O)CC(=O)c1ccccc1 + water, O → ammonia, N + O=C(O)CC(=O)c1ccccc1", "type": "hydrolysis of the C(=O)-N bond", "heat_of_reaction_kj_per_mol": 12.9, "gibbs_energy_of_reaction_kj_per_mol": 14.1}
{"reaction": "NC(=O)CC(=O)c1ccccc1 + methanol, CO → COC(O)(CC(N)=O)c1ccccc1", "type": "addition of methanol to the carbonyl group", "heat_of_reaction_kj_per_mol": -44.9, "gibbs_energy_of_reaction_kj_per_mol": 11.1}
{"reaction": "NC(=O)CC(=O)c1ccccc1 + chlorine, ClCl → NC(=O)C(Cl)C(=O)c1ccccc1 + hydrogen chloride, Cl", "type": "chlorination of a saturated carbon", "heat_of_reaction_kj_per_mol": -99.9, "gibbs_energy_of_reaction_kj_per_mol": -97.2}
{"reaction": "NC(=O)CC(=O)c1ccccc1 + hydrogen, [H][H] → NC(=O)CC(O)c1ccccc1", "type": "hydrogenation of the C=O bond", "heat_of_reaction_kj_per_mol": -61.4, "gibbs_energy_of_reaction_kj_per_mol": -25.2}
{"reaction": "NC(=O)CC(=O)c1ccccc1 + nitric acid, O[N+](=O)[O-] → NC(=O)CC(=O)c1cccc([N+](=O)[O-])c1 + water, O", "type": "nitration of the aromatic ring with nitric acid", "heat_of_reaction_kj_per_mol": -121.5, "gibbs_energy_of_reaction_kj_per_mol": -115.1}
{"reaction": "NC(=O)CC(=O)c1ccccc1 + hydrogen cyanide, C#N → N#CC(O)(CC(N)=O)c1ccccc1", "type": "addition of hydrogen cyanide to the carbonyl group", "heat_of_reaction_kj_per_mol": -41.9, "gibbs_energy_of_reaction_kj_per_mol": 6.5}
{"reaction": "NC(=O)CC(=O)c1ccccc1 + chlorine, ClCl → NC(=O)CC(=O)c1ccc(Cl)cc1 + hydrogen chloride, Cl", "type": "chlorination of the aromatic ring", "heat_of_reaction_kj_per_mol": -122.4, "gibbs_energy_of_reaction_kj_per_mol": -120.4}
{"reaction": "NC(=O)CC(=O)c1ccccc1 + hydroxylamine, NO → NC(=O)CC(=NO)c1ccccc1 + water, O", "type": "oxime formation", "heat_of_reaction_kj_per_mol": -48.4, "gibbs_energy_of_reaction_kj_per_mol": -39.6}
{"reaction": "NC(=O)c1cccc(C(=O)CC(F)(F)F)c1 + water, O → ammonia, N + O=C(O)c1cccc(C(=O)CC(F)(F)F)c1", "type": "hydrolysis of the C(=O)-N bond", "heat_of_reaction_kj_per_mol": 0.5, "gibbs_energy_of_reaction_kj_per_mol": 1.1}
{"reaction": "NC(=O)c1cccc(C(=O)CC(F)(F)F)c1 + methylamine, CN → CN=C(CC(F)(F)F)c1cccc(C(N)=O)c1 + water, O", "type": "imine formation with methylamine", "heat_of_reaction_kj_per_mol": -5.5, "gibbs_energy_of_reaction_kj_per_mol": 0.4}
{"reaction": "NC(=O)c1cccc(C(=O)CC(F)(F)F)c1 + hydrogen cyanide, C#N → N#CC(O)(CC(F)(F)F)c1cccc(C(N)=O)c1", "type": "addition of hydrogen cyanide to the carbonyl group", "heat_of_reaction_kj_per_mol": -30.4, "gibbs_energy_of_reaction_kj_per_mol": 18.4}
{"reaction": "NC(=O)c1cccc(C(=O)CC(F)(F)F)c1 + methane, C → Cc1cccc(C(=O)CC(F)(F)F)c1 + formamide, NC=O", "type": "exchange of groups with methane", "heat_of_reaction_kj_per_mol": 32.4, "gibbs_energy_of_reaction_kj_per_mol": 19.0}
{"reaction": "NC(=O)c1cccc(C(=O)CC(F)(F)F)c1 + hydroxylamine, NO → NC(=O)c1cccc(C(CC(F)(F)F)=NO)c1 + water, O", "type": "oxime formation", "heat_of_reaction_kj_per_mol": -47.4, "gibbs_energy_of_reaction_kj_per_mol": -38.9}
{"reaction": "NC(=O)c1cccc(C(=O)CC(F)(F)F)c1 + nitric acid, O[N+](=O)[O-] → NC(=O)c1cc(C(=O)CC(F)(F)F)ccc1[N+](=O)[O-] + water, O", "type": "nitration of the aromatic ring with nitric acid", "heat_of_reaction_kj_per_mol": -94.7, "gibbs_energy_of_reaction_kj_per_mol": -87.6}
{"reaction": "NC(=O)c1cccc(C(=O)CC(F)(F)F)c1 + chlorine, ClCl → NC(=O)c1cccc(C(=O)CC(F)(F)F)c1Cl + hydrogen chloride, Cl", "type": "chlorination of the aromatic ring", "heat_of_reaction_kj_per_mol": -91.1, "gibbs_energy_of_reaction_kj_per_mol": -88.4}
{"reaction": "NC(=O)c1cccc(C(=O)CC(F)(F)F)c1 + water, O → NC(=O)c1cccc(C(O)(O)CC(F)(F)F)c1", "type": "hydration of the carbonyl group", "heat_of_reaction_kj_per_mol": -19.1, "gibbs_energy_of_reaction_kj_per_mol": 31.3}
{"reaction": "NC(=O)c1cccc(C(=O)CCO)c1 + chlorine, ClCl → NC(=O)c1cccc(C(=O)C(Cl)CO)c1 + hydrogen chloride, Cl", "type": "chlorination of a saturated carbon", "heat_of_reaction_kj_per_mol": -110.5, "gibbs_energy_of_reaction_kj_per_mol": -106.7}
{"reaction": "NC(=O)c1cccc(C(=O)CCO)c1 + nitric acid, O[N+](=O)[O-] → NC(=O)c1ccc([N+](=O)[O-])c(C(=O)CCO)c1 + water, O", "type": "nitration of the aromatic ring with nitric acid", "heat_of_reaction_kj_per_mol": -96.3, "gibbs_energy_of_reaction_kj_per_mol": -89.2}
{"reaction": "NC(=O)c1cccc(C(=O)CCO)c1 + nitric acid, O[N+](=O)[O-] → NC(=O)c1cc(C(=O)CCO)ccc1[N+](=O)[O-] + water, O", "type": "nitration of the aromatic ring with nitric acid", "heat_of_reaction_kj_per_mol": -95.2, "gibbs_energy_of_reaction_kj_per_mol": -88.6}
{"reaction": "NC(=O)c1cccc(C(=O)CCO)c1 + chlorine, ClCl → NC(=O)c1cccc(C(=O)CCO)c1Cl + hydrogen chloride, Cl", "type": "chlorination of the aromatic ring", "heat_of_reaction_kj_per_mol": -88.4, "gibbs_energy_of_reaction_kj_per_mol": -86.3}
{"reaction": "NC(=O)c1cccc(C(=O)CCO)c1 + water, O → ammonia, N + O=C(O)c1cccc(C(=O)CCO)c1", "type": "hydrolysis of the C(=O)-N bond", "heat_of_reaction_kj_per_mol": 0.8, "gibbs_energy_of_reaction_kj_per_mol": 1.6}
{"reaction": "NC(=O)c1cccc(C(=O)CCO)c1 + methane, C → Cc1cccc(C(=O)CCO)c1 + formamide, NC=O", "type": "exchange of groups with methane", "heat_of_reaction_kj_per_mol": 33.5, "gibbs_energy_of_reaction_kj_per_mol": 20.3}
{"reaction": "NC(=O)c1cccc(C(=O)CCO)c1 + methane, C → CCC(=O)c1cccc(C(N)=O)c1 + methanol, CO", "type": "exchange of groups with methane", "heat_of_reaction_kj_per_mol": 30.8, "gibbs_energy_of_reaction_kj_per_mol": 20.1}
{"reaction": "NC(=O)c1cccc(C(=O)CCO)c1 + water, O → NC(=O)c1cccc(C(O)(O)CCO)c1", "type": "hydration of the carbonyl group", "heat_of_reaction_kj_per_mol": -16.6, "gibbs_energy_of_reaction_kj_per_mol": 33.0}